## Heats of reaction, calculated (gas phase, 298.15 K, ±0.03 eV)

| reaction | type | heat of reaction (eV) |
| --- | --- | --- |
| C=COC(C=CC(N)=O)COC + C=CC=C = C=COC(COC)C1CC=CCC1C(N)=O | Diels-Alder reaction with 1,3-butadiene | -1.771 |
| C=COC(C=CC(N)=O)COC + BrBr = C=COC(COC)C(Br)C(Br)C(N)=O | addition of bromine to the C=C bond | -1.081 |
| C=COC(C=CC(N)=O)COC + Cl = COCC(C=CC(N)=O)OC(C)Cl | addition of hydrogen chloride to the C=C bond | -0.770 |
| C=COC(C=CC(N)=O)COC + ClCl = C=COC(C=CC(N)=O)C(Cl)OC + Cl | chlorination of a saturated carbon | -1.392 |